**Bond strengths, computed (isolated molecules, 298.15 K, ±2 kJ/mol)**

CC(=O)C1CCC1 (acetylcyclobutane)

{"bond": "C-C", "radicals_formed": "[CH3] (methyl radical) + O=[C]C1CCC1", "bond_dissociation_enthalpy_kj_per_mol": 353}
{"bond": "C-C", "radicals_formed": "C[C]=O (acetyl radical) + [CH]1CCC1", "bond_dissociation_enthalpy_kj_per_mol": 353}
{"bond": "C-H", "radicals_formed": "[CH2]C(=O)C1CCC1 + [H] (hydrogen atom)", "bond_dissociation_enthalpy_kj_per_mol": 403}
{"bond": "C-H", "radicals_formed": "CC(=O)[C]1CCC1 + [H] (hydrogen atom)", "bond_dissociation_enthalpy_kj_per_mol": 379}
{"bond": "C-H", "radicals_formed": "CC(=O)C1[CH]CC1 + [H] (hydrogen atom)", "bond_dissociation_enthalpy_kj_per_mol": 418}
{"bond": "C-H", "radicals_formed": "CC(=O)C1C[CH]C1 + [H] (hydrogen atom)", "bond_dissociation_enthalpy_kj_per_mol": 419}

CC[Si](C)(C)CC(C)(CN)c1nnc[nH]1

{"bond": "C-C", "radicals_formed": "[CH3] (methyl radical) + [CH2][Si](C)(C)CC(C)(CN)c1nnc[nH]1", "bond_dissociation_enthalpy_kj_per_mol": 360}
{"bond": "C-Si", "radicals_formed": "[CH2]C (ethyl radical) + C[Si](C)CC(C)(CN)c1nnc[nH]1", "bond_dissociation_enthalpy_kj_per_mol": 372}
{"bond": "C-Si", "radicals_formed": "CC[Si](C)CC(C)(CN)c1nnc[nH]1 + [CH3] (methyl radical)", "bond_dissociation_enthalpy_kj_per_mol": 387}
{"bond": "C-Si", "radicals_formed": "CC[Si](C)C + [CH2]C(C)(CN)c1nnc[nH]1", "bond_dissociation_enthalpy_kj_per_mol": 383}
{"bond": "C-C", "radicals_formed": "[CH2][Si](C)(C)CC + C[C](CN)c1nnc[nH]1", "bond_dissociation_enthalpy_kj_per_mol": 318}
{"bond": "C-C", "radicals_formed": "CC[Si](C)(C)C[C](CN)c1nnc[nH]1 + [CH3] (methyl radical)", "bond_dissociation_enthalpy_kj_per_mol": 316}
{"bond": "C-C", "radicals_formed": "CC[Si](C)(C)C[C](C)c1nnc[nH]1 + [CH2]N", "bond_dissociation_enthalpy_kj_per_mol": 299}
{"bond": "C-N", "radicals_formed": "[CH2]C(C)(C[Si](C)(C)CC)c1nnc[nH]1 + [NH2] (amino radical)", "bond_dissociation_enthalpy_kj_per_mol": 380}
{"bond": "C-C", "radicals_formed": "CC[Si](C)(C)C[C](C)CN + [c]1nnc[nH]1", "bond_dissociation_enthalpy_kj_per_mol": 470}
{"bond": "C-H", "radicals_formed": "[CH2]C[Si](C)(C)CC(C)(CN)c1nnc[nH]1 + [H] (hydrogen atom)", "bond_dissociation_enthalpy_kj_per_mol": 411}
{"bond": "C-H", "radicals_formed": "C[CH][Si](C)(C)CC(C)(CN)c1nnc[nH]1 + [H] (hydrogen atom)", "bond_dissociation_enthalpy_kj_per_mol": 403}
{"bond": "C-H", "radicals_formed": "[CH2][Si](C)(CC)CC(C)(CN)c1nnc[nH]1 + [H] (hydrogen atom)", "bond_dissociation_enthalpy_kj_per_mol": 422}
{"bond": "C-H", "radicals_formed": "CC[Si](C)(C)[CH]C(C)(CN)c1nnc[nH]1 + [H] (hydrogen atom)", "bond_dissociation_enthalpy_kj_per_mol": 402}
{"bond": "C-H", "radicals_formed": "[CH2]C(CN)(C[Si](C)(C)CC)c1nnc[nH]1 + [H] (hydrogen atom)", "bond_dissociation_enthalpy_kj_per_mol": 428}
{"bond": "C-H", "radicals_formed": "CC[Si](C)(C)CC(C)([CH]N)c1nnc[nH]1 + [H] (hydrogen atom)", "bond_dissociation_enthalpy_kj_per_mol": 396}
{"bond": "N-H", "radicals_formed": "CC[Si](C)(C)CC(C)(C[NH])c1nnc[nH]1 + [H] (hydrogen atom)", "bond_dissociation_enthalpy_kj_per_mol": 418}
{"bond": "C-H", "radicals_formed": "CC[Si](C)(C)CC(C)(CN)c1nn[c][nH]1 + [H] (hydrogen atom)", "bond_dissociation_enthalpy_kj_per_mol": 494}
{"bond": "N-H", "radicals_formed": "CC[Si](C)(C)CC(C)(CN)C1=NN=C[N]1 + [H] (hydrogen atom)", "bond_dissociation_enthalpy_kj_per_mol": 437}

C=CC(O)c1ccc(F)cc1

{"bond": "C-C", "radicals_formed": "[CH]=C (vinyl radical) + O[CH]c1ccc(F)cc1", "bond_dissociation_enthalpy_kj_per_mol": 358}
{"bond": "C-O", "radicals_formed": "C=C[CH]c1ccc(F)cc1 + [OH] (hydroxyl radical)", "bond_dissociation_enthalpy_kj_per_mol": 307}
{"bond": "C-C", "radicals_formed": "C=C[CH]O + Fc1cc[c]cc1", "bond_dissociation_enthalpy_kj_per_mol": 352}
{"bond": "C-F", "radicals_formed": "C=CC(O)c1cc[c]cc1 + [F] (fluorine atom)", "bond_dissociation_enthalpy_kj_per_mol": 530}
{"bond": "C-H", "radicals_formed": "[CH]=CC(O)c1ccc(F)cc1 + [H] (hydrogen atom)", "bond_dissociation_enthalpy_kj_per_mol": 466}
{"bond": "C-H", "radicals_formed": "C=[C]C(O)c1ccc(F)cc1 + [H] (hydrogen atom)", "bond_dissociation_enthalpy_kj_per_mol": 457}
{"bond": "C-H", "radicals_formed": "C=C[C](O)c1ccc(F)cc1 + [H] (hydrogen atom)", "bond_dissociation_enthalpy_kj_per_mol": 322}
{"bond": "O-H", "radicals_formed": "C=CC([O])c1ccc(F)cc1 + [H] (hydrogen atom)", "bond_dissociation_enthalpy_kj_per_mol": 447}
{"bond": "C-H", "radicals_formed": "C=CC(O)c1[c]cc(F)cc1 + [H] (hydrogen atom)", "bond_dissociation_enthalpy_kj_per_mol": 473}
{"bond": "C-H", "radicals_formed": "C=CC(O)c1c[c]c(F)cc1 + [H] (hydrogen atom)", "bond_dissociation_enthalpy_kj_per_mol": 481}

C=CC(O)C1CCC1

{"bond": "C-C", "radicals_formed": "[CH]=C (vinyl radical) + O[CH]C1CCC1", "bond_dissociation_enthalpy_kj_per_mol": 404}
{"bond": "C-O", "radicals_formed": "C=C[CH]C1CCC1 + [OH] (hydroxyl radical)", "bond_dissociation_enthalpy_kj_per_mol": 341}
{"bond": "C-C", "radicals_formed": "C=C[CH]O + [CH]1CCC1", "bond_dissociation_enthalpy_kj_per_mol": 303}
{"bond": "C-H", "radicals_formed": "[CH]=CC(O)C1CCC1 + [H] (hydrogen atom)", "bond_dissociation_enthalpy_kj_per_mol": 467}
{"bond": "C-H", "radicals_formed": "C=[C]C(O)C1CCC1 + [H] (hydrogen atom)", "bond_dissociation_enthalpy_kj_per_mol": 457}
{"bond": "C-H", "radicals_formed": "C=C[C](O)C1CCC1 + [H] (hydrogen atom)", "bond_dissociation_enthalpy_kj_per_mol": 331}
{"bond": "O-H", "radicals_formed": "C=CC([O])C1CCC1 + [H] (hydrogen atom)", "bond_dissociation_enthalpy_kj_per_mol": 443}
{"bond": "C-H", "radicals_formed": "C=CC(O)[C]1CCC1 + [H] (hydrogen atom)", "bond_dissociation_enthalpy_kj_per_mol": 418}
{"bond": "C-H", "radicals_formed": "C=CC(O)C1[CH]CC1 + [H] (hydrogen atom)", "bond_dissociation_enthalpy_kj_per_mol": 420}
{"bond": "C-H", "radicals_formed": "C=CC(O)C1C[CH]C1 + [H] (hydrogen atom)", "bond_dissociation_enthalpy_kj_per_mol": 418}

Nc1csc(C(=O)O)n1

{"bond": "C-N", "radicals_formed": "[NH2] (amino radical) + O=C(O)c1n[c]cs1", "bond_dissociation_enthalpy_kj_per_mol": 453}
{"bond": "C-C", "radicals_formed": "Nc1cs[c]n1 + O=[C]O", "bond_dissociation_enthalpy_kj_per_mol": 439}
{"bond": "C-O", "radicals_formed": "Nc1csc([C]=O)n1 + [OH] (hydroxyl radical)", "bond_dissociation_enthalpy_kj_per_mol": 460}
{"bond": "N-H", "radicals_formed": "[NH]c1csc(C(=O)O)n1 + [H] (hydrogen atom)", "bond_dissociation_enthalpy_kj_per_mol": 381}
{"bond": "C-H", "radicals_formed": "Nc1[c]sc(C(=O)O)n1 + [H] (hydrogen atom)", "bond_dissociation_enthalpy_kj_per_mol": 500}
{"bond": "O-H", "radicals_formed": "Nc1csc(C([O])=O)n1 + [H] (hydrogen atom)", "bond_dissociation_enthalpy_kj_per_mol": 469}